Isomers of C16H21FN4O2, computed (gas phase, 298.15 K, ±1.4 kJ/mol)

isomer                                           enthalpy above the lowest of these (kJ/mol)
COc1cccc(C[C@@](N)(NC(=O)CF)[C@@H](C)n2ccnc2)c1  1.9
COc1cccc(C[C@@](N)(NC(=O)CF)[C@H](C)n2ccnc2)c1   0.0